# Proton affinities of CP(C)c1nncs1 (computed, gas phase, 298.15 K, ±0.5 kcal/mol)

ion formed        atom  proton affinity (kcal/mol)
CP(C)c1[nH+]ncs1  N     218.7
C[PH+](C)c1nncs1  P     216.9
CP(C)c1n[nH+]cs1  N     216.4